# Conformers (calculated, gas phase, atoms numbered as in the SMILES, hydrogens last, from a machine-learned potential, ±0.004 eV)

## CC(=O)[C@H]1CC[C@H]2CC[C@@H]21

conformer	shape	relative energy (eV)
1	C1-C2-C4-C5 163°	0.000
2	C1-C2-C4-C5 83°	0.033
3	C1-C2-C4-C5 -76°	0.051
4	C1-C2-C4-C5 -47°	0.069

## CC(=O)[C@H]1CC[C@@H]2CC[C@H]21

conformer	shape	relative energy (eV)
1	C1-C2-C4-C5 164°	0.000
2	C1-C2-C4-C5 82°	0.082
3	C1-C2-C4-C5 -58°	0.171

## CC(=O)[C@H]1CC[C@@H]2CC[C@@H]21

conformer	shape	relative energy (eV)
1	C1-C2-C4-C5 86°	0.000
2	C1-C2-C4-C5 165°	0.008
3	C1-C2-C4-C5 -61°	0.088
4	C1-C2-C4-C5 163°	0.090
5	C1-C2-C4-C5 64°	0.103